Calculated electron affinities of radicals (isolated molecules, 298.15 K, ±0.5 kcal/mol)

radical	anion	electron affinity (kcal/mol)
[O]CCCBr	[O-]CCCBr	50.7
O=C(NCBr)c1cccc([S])c1	O=C(NCBr)c1cccc([S-])c1	63.1
[CH2]S(=O)(=O)c1cc2ccc(C(=O)OC)cc2o1	[CH2-]S(=O)(=O)c1cc2ccc(C(=O)OC)cc2o1	65.4